Geometry, computed (gas phase, Å, at the energy minimum)

COc1ccc(/C=C\SC)cc1, C10H12OS

Rotational constants (GHz): 2.102, 0.349, 0.304

24
C10H12OS
C -1.1561 2.0927 0.7128
H 0.9075 2.3750 0.1541
H 1.1871 0.1298 -0.7166
C -2.0528 -0.0852 0.2320
H 0.4971 3.8917 1.7972
C -0.3493 4.2559 1.2127
C -0.8186 -0.5214 -0.2781
C -2.2241 1.1926 0.7246
H -1.6633 -2.3878 -0.9458
H -0.7382 5.1617 1.6652
C 2.7892 -3.8421 -0.8441
C 0.2296 0.3993 -0.2964
O -1.4148 3.3265 1.2211
H 2.5659 -4.3072 -1.8012
H -3.1740 1.5184 1.1234
H 3.8641 -3.7064 -0.7576
H -0.0206 4.4697 0.1942
H 0.2392 -3.6647 -1.3282
C 0.3760 -2.6514 -0.9720
H -2.8883 -0.7733 0.2452
S 2.0488 -2.2028 -0.7473
C -0.7157 -1.8961 -0.7584
C 0.0706 1.6953 0.1923
H 2.4405 -4.4703 -0.0288

O[N@@]1C[C@@H]1C(F)F, C3H5F2NO

Rotational constants (GHz): 5.415, 1.684, 1.387

12
C3H5F2NO
F -1.8845 -1.6510 -0.4733
F -2.0505 -0.3835 1.2962
H 0.3486 0.3221 -1.9066
H 0.4383 -1.1108 0.8702
H 1.6330 1.8107 1.4150
O 1.7195 0.9569 0.9845
N 0.5560 0.9306 0.1470
C 0.8143 0.0306 -0.9767
C -0.0068 -0.4223 0.1668
H -1.8936 0.3423 -0.5487
H 1.8180 -0.3606 -1.0370
C -1.4922 -0.4651 0.0625

FC/C=C\C=C/c1cccs1, C9H9FS

Rotational constants (GHz): 3.193, 0.343, 0.319

20
C9H9FS
H 0.6767 -0.1911 1.0843
C 0.6672 0.5589 -1.5812
S 1.5234 1.5530 -2.7026
H -2.9642 0.1187 2.0090
H 3.5694 0.5736 -3.5907
C -2.3725 -0.4372 2.7320
C 2.5073 -0.7410 -2.1806
C 2.7447 0.3795 -2.9263
H -2.0338 1.1625 0.4694
H 0.9315 -1.4359 -0.7956
C 1.3179 -0.6413 -1.4143
H -0.2997 -1.0250 3.0771
C -0.3823 -0.0271 1.2387
H -1.1550 1.7185 -1.6223
H -2.7993 -1.4344 2.8443
C -1.0680 0.7447 0.2181
F -2.5053 0.1979 3.9651
C -0.9332 -0.5138 2.3631
H 3.1517 -1.6060 -2.1861
C -0.5763 1.0454 -1.0014

C[C@@](OCCO)(C(N)=O)c1nc(/C=N/O)no1, C8H12N4O5

Rotational constants (GHz): 0.950, 0.243, 0.222

29
C8H12N4O5
H 2.5151 1.9230 -1.0623
N 0.3929 2.0141 4.0234
C -0.4203 0.2218 -0.9981
H -1.2730 2.2098 -1.1409
H 1.0853 3.1277 5.3343
C 0.0927 -2.1198 -1.1866
C -0.6264 0.4825 2.5592
H -0.4104 -2.6774 -0.3946
H -0.8972 0.5558 4.7319
N -1.4328 -0.5307 2.3874
O -0.7309 -1.0107 -1.5690
O 1.1570 -2.4043 -3.3515
N -0.0587 0.9579 1.4001
C -0.5672 0.1721 0.5040
C -1.4500 1.2145 -1.5426
O -1.4004 -0.7416 1.0076
H -2.4484 0.8788 -1.2710
C -0.3926 1.0168 3.8903
O 1.3588 0.3489 -2.5887
H -0.6935 -3.1875 -2.8418
N 1.6330 1.5861 -0.7202
H 1.3389 1.7719 0.2265
C 0.9718 0.7077 -1.4917
C 0.2906 -2.9828 -2.4070
H 1.0519 -1.4443 -3.3108
H -1.3574 1.2319 -2.6258
H 0.7273 -3.9336 -2.0989
O 0.4818 2.3811 5.3567
H 1.0623 -1.7697 -0.8201

C[C@@](OCCO)(C(N)=O)c1nc(/C=N\O)no1, C8H12N4O5

Rotational constants (GHz): 0.653, 0.332, 0.261

29
C8H12N4O5
C -0.2876 1.4798 3.2436
H 1.9149 -0.5193 -0.4518
C -0.1689 -2.3089 -1.3066
H 2.0685 1.7774 -2.4241
H 3.4420 1.2177 -1.4621
H -0.9395 -2.9340 -0.8638
O 0.3584 0.0560 -1.7104
C -0.5053 -0.8455 -1.0572
H 1.0670 1.8447 -0.1304
H -0.1388 -2.4830 -2.3807
O -0.7696 0.2252 5.0012
C 2.3552 1.2990 -1.4816
H -0.8332 0.3792 5.9473
N -0.3102 0.6494 0.9410
O -0.7881 -1.4641 1.3029
C -1.9396 -0.5845 -1.5722
N -0.4172 1.4678 4.5165
H -0.0106 2.4340 2.8204
C -0.4636 0.3887 2.2888
C 1.7558 -0.0843 -1.4413
H -1.2287 0.8748 -2.8058
H 2.2094 -0.7327 -2.1940
N -2.0382 0.3495 -2.5339
O -2.8674 -1.2188 -1.1146
H 0.7931 -2.5710 -0.8718
H -2.9529 0.5937 -2.8654
N -0.7528 -0.8593 2.5668
C -0.5235 -0.5131 0.4138
O 1.9713 2.0816 -0.3749

CP(C)[C@@]1(COCCF)CCCC[C@H]1S(C)(=O)=O, C12H24FO3PS

Rotational constants (GHz): 0.386, 0.281, 0.242

42
C12H24FO3PS
C -2.7488 0.6516 1.6942
H 2.7422 -0.0869 -0.9090
H -0.2774 -2.7169 -2.7486
H 3.1766 0.3722 0.7302
H 1.9720 3.8246 1.2786
O 1.6983 2.3911 -1.1939
H -0.1145 -1.9481 1.0601
H -1.8840 0.9163 3.6324
C 2.4666 -0.2062 0.1389
C 1.5226 -2.5045 -0.2096
C 2.0758 2.7447 1.3571
H 1.6958 2.4026 2.3159
H 0.7553 0.2543 1.3910
C -2.8345 0.6190 3.1908
F -3.1267 -0.6608 3.6351
H -1.8063 0.8662 -2.6979
C 1.0487 0.3385 0.3399
H 3.1098 2.4555 1.2052
O -1.5933 -0.0421 1.2882
C -0.0173 -0.4550 -0.4719
H -0.8033 -1.6357 -4.0310
H -1.6326 1.0014 -0.4762
H -1.7524 -1.7477 -2.5446
C -1.4338 -0.0077 -0.1208
H -2.6950 1.6962 1.3651
C 2.5504 -1.6736 0.5440
O -0.2660 2.6430 0.2951
C 0.1309 -1.9224 -0.0050
H -0.6168 1.0802 -3.9896
H -0.4145 1.9576 -2.4790
H 1.7780 -2.5218 -1.2720
S 1.0506 2.1118 0.0580
H -2.1526 -0.6928 -0.5876
H -3.6470 0.1937 1.2643
H 1.5406 -3.5371 0.1418
H 2.3662 -1.7649 1.6186
C -0.7479 1.0166 -2.9090
H -0.6231 -2.5279 -0.5082
C -0.7397 -1.7524 -2.9487
H -3.6272 1.2818 3.5368
P 0.3153 -0.3707 -2.3375
H 3.5593 -2.0436 0.3589